Bonds broken and formed (calculated, gas phase, 298.15 K, bond dissociation enthalpies in kcal/mol, ±0.5 kcal/mol)

O=C(O)c1ccc(Cl)nn1 + Br -> Clc1ccc(Br)nn1 + O=CO: ΔH 14.3 kcal/mol
  broken: C-C in O=C(O)c1ccc(Cl)nn1 103.2, Br-H in Br 87.2
  formed: C-Br in Clc1ccc(Br)nn1 77.7, C-H in O=CO 98.4

O=C(O)c1ccc(F)nn1 + OO -> O=C(O)O + Oc1ccc(F)nn1: ΔH -73.3 kcal/mol
  broken: C-C in O=C(O)c1ccc(F)nn1 103.6, O-O in OO 50.1
  formed: C-O in O=C(O)O 111.2, C-O in Oc1ccc(F)nn1 115.8